Enthalpies of isomers, calculated (gas phase, 298.15 K)

C8H10O2 (±0.8 kJ/mol):

isomer: relative enthalpy (kJ/mol)
- CC#C/C=C/C(=O)OCC: 0
- CC#C/C=C\C(=O)OCC: 10

C13H15NO2 (±1.1 kJ/mol):

- C=C[C@@H](N/C=C\C=O)c1ccc(OC)cc1: 0
- C=C[C@@H](N/C=C/C=O)c1ccc(OC)cc1: 12

C7H12F3NO2S (±3 kJ/mol):

- CS[C@@H](CCO)C(=O)NCC(F)(F)F: 0
- CS(=O)(=O)N1CCC(C(F)(F)F)CC1: 32
- CS(=O)(=O)[C@@H]1CCC[C@H](C(F)(F)F)N1: 47
- CS(=O)(=O)C1CCN(C(F)(F)F)CC1: 50
- ON[C@@]1(OC(F)(F)F)CCCSCC1: 185

C19H21N3S2 (±1.4 kJ/mol):

- C(#C[C@@H]1CC[C@@]23CCCC[C@H]2SC[C@H]3C1)c1nccc2nnsc12: 0
- C(#C[C@@H]1CC[C@@]23CCCC[C@@H]2SC[C@H]3C1)c1nccc2nnsc12: 5
- C(#C[C@@H]1CC[C@@]23CCCC[C@H]2SC[C@@H]3C1)c1nccc2nnsc12: 77
- C(#C[C@@H]1CC[C@]23CCCC[C@@H]2SC[C@H]3C1)c1nccc2nnsc12: 79

C8H12O3 (±0.9 kJ/mol):

- C=C(O)[C@@H]1CC[C@H]1C(=O)OC: 0
- C=C(O)[C@@H]1CC[C@@H]1C(=O)OC: 15

C8H8BrN (±1.9 kJ/mol):

- Br[C@@H]1CNc2ccccc21: 0
- C=CCc1ccnc(Br)c1: 74
- Brc1cccnc1C1CC1: 92